Calculated effects of one substituent (gas phase):

Length of the C-C bond:

{"substituent": "4-methylphenyl", "molecule": "Cc1ccc(C=C=CCN)cc1", "length_of_the_c_c_bond_angstrom": 1.515}
{"substituent": "methylthio", "molecule": "CSC=C=CCN", "length_of_the_c_c_bond_angstrom": 1.514}
{"substituent": "phenoxy", "molecule": "NCC=C=COc1ccccc1", "length_of_the_c_c_bond_angstrom": 1.509}
{"substituent": "amino", "molecule": "NC=C=CCN", "length_of_the_c_c_bond_angstrom": 1.514}
{"substituent": "H", "molecule": "C=C=CCN", "length_of_the_c_c_bond_angstrom": 1.514}
{"substituent": "formyl", "molecule": "NCC=C=CC=O", "length_of_the_c_c_bond_angstrom": 1.515}

Length of the C-Cl bond:

{"substituent": "trifluoromethoxy", "molecule": "O=C(Cl)COC(F)(F)F", "length_of_the_c_cl_bond_angstrom": 1.779}
{"substituent": "2-hydroxyethyl", "molecule": "O=C(Cl)CCCO", "length_of_the_c_cl_bond_angstrom": 1.791}
{"substituent": "trifluoromethyl", "molecule": "O=C(Cl)CC(F)(F)F", "length_of_the_c_cl_bond_angstrom": 1.779}
{"substituent": "4-chlorophenyl", "molecule": "O=C(Cl)Cc1ccc(Cl)cc1", "length_of_the_c_cl_bond_angstrom": 1.786}
{"substituent": "ethynyl", "molecule": "C#CCC(=O)Cl", "length_of_the_c_cl_bond_angstrom": 1.786}
{"substituent": "formyl", "molecule": "O=CCC(=O)Cl", "length_of_the_c_cl_bond_angstrom": 1.778}
{"substituent": "bromo", "molecule": "O=C(Cl)CBr", "length_of_the_c_cl_bond_angstrom": 1.770}
{"substituent": "2-furyl", "molecule": "O=C(Cl)Cc1ccco1", "length_of_the_c_cl_bond_angstrom": 1.782}
{"substituent": "fluoro", "molecule": "O=C(Cl)CF", "length_of_the_c_cl_bond_angstrom": 1.782}
{"substituent": "carboxy", "molecule": "O=C(O)CC(=O)Cl", "length_of_the_c_cl_bond_angstrom": 1.777}
{"substituent": "4-nitrophenyl", "molecule": "O=C(Cl)Cc1ccc([N+](=O)[O-])cc1", "length_of_the_c_cl_bond_angstrom": 1.783}
{"substituent": "aminomethyl", "molecule": "NCCC(=O)Cl", "length_of_the_c_cl_bond_angstrom": 1.787}

Length of the N-N bond:

{"substituent": "acetoxy", "molecule": "CC(=O)OC1=NNCC1", "length_of_the_n_n_bond_angstrom": 1.409}
{"substituent": "amino", "molecule": "NC1=NNCC1", "length_of_the_n_n_bond_angstrom": 1.424}
{"substituent": "ethynyl", "molecule": "C#CC1=NNCC1", "length_of_the_n_n_bond_angstrom": 1.388}
{"substituent": "2-hydroxyethyl", "molecule": "OCCC1=NNCC1", "length_of_the_n_n_bond_angstrom": 1.407}
{"substituent": "mercapto", "molecule": "SC1=NNCC1", "length_of_the_n_n_bond_angstrom": 1.414}
{"substituent": "propynyl", "molecule": "CC#CC1=NNCC1", "length_of_the_n_n_bond_angstrom": 1.393}
{"substituent": "4-pyridyl", "molecule": "c1cc(C2=NNCC2)ccn1", "length_of_the_n_n_bond_angstrom": 1.388}
{"substituent": "H", "molecule": "C1=NNCC1", "length_of_the_n_n_bond_angstrom": 1.402}
{"substituent": "nitro", "molecule": "O=[N+]([O-])C1=NNCC1", "length_of_the_n_n_bond_angstrom": 1.370}
{"substituent": "cyano", "molecule": "N#CC1=NNCC1", "length_of_the_n_n_bond_angstrom": 1.374}
{"substituent": "vinyl", "molecule": "C=CC1=NNCC1", "length_of_the_n_n_bond_angstrom": 1.392}
{"substituent": "methoxycarbonyl", "molecule": "COC(=O)C1=NNCC1", "length_of_the_n_n_bond_angstrom": 1.376}